Calculated positions (Å) and forces (kcal/mol/Å, ±0.2), distorted molecules. Atoms in the order of the SMILES, hydrogens last

C[C@@H](N)S(C)(=O)=O:

Energy above the relaxed shape: 17.8 kcal/mol

atom	x (Å)	y (Å)	z (Å)	Fx (kcal/mol/Å)	Fy (kcal/mol/Å)	Fz (kcal/mol/Å)
C1	-1.349	0.538	-0.782	22.7	23.7	-50.2
C2	-0.572	0.463	0.493	38.7	4.0	-46.4
N3	-1.380	0.101	1.551	-79.3	-70.0	-19.4
S4	0.856	-0.722	0.331	-123.0	-20.7	-40.8
C5	1.888	-0.063	-0.868	26.8	2.6	31.3
O6	1.433	-0.697	1.594	55.0	-0.1	70.4
O7	0.232	-1.959	-0.123	24.2	13.6	-2.8
H8	-2.160	1.255	-0.660	1.4	-0.6	-2.5
H9	-0.686	0.878	-1.681	-26.5	-9.1	37.2
H10	-1.754	-0.413	-1.088	-3.8	-9.7	4.0
H11	-0.069	1.409	0.671	-1.0	6.6	6.6
H12	-1.865	-0.882	1.348	31.4	64.1	10.1
H13	-0.836	-0.049	2.332	28.8	-6.9	53.1
H14	2.090	0.954	-0.524	10.1	-4.7	-4.5
H15	2.737	-0.751	-0.791	4.2	12.2	-12.8
H16	1.376	-0.059	-1.779	-9.7	-4.8	-33.3

C#CCCC[C@@H](Br)c1ccc(C#N)cc1:

Energy above the relaxed shape: 25.3 kcal/mol

atom	x (Å)	y (Å)	z (Å)	Fx (kcal/mol/Å)	Fy (kcal/mol/Å)	Fz (kcal/mol/Å)
C1	2.072	2.491	2.187	-0.6	-1.1	0.4
C2	1.569	1.534	2.722	0.3	1.0	-0.3
C3	0.923	0.374	3.335	0.5	-0.2	0.2
C4	-0.545	0.224	2.922	0.5	-0.9	0.3
C5	-0.765	0.233	1.415	-0.2	-0.7	-8.4
C6	0.118	-0.724	0.629	21.3	8.1	-33.1
Br7	-0.149	-2.574	1.252	-0.4	4.6	-6.4
C8	0.004	-0.598	-0.950	-247.5	-108.9	200.6
C9	-1.353	-0.992	-1.406	48.1	20.1	-31.2
C10	-1.567	-0.876	-2.769	-14.3	-8.0	21.9
C11	-0.538	-0.415	-3.596	22.1	7.7	-1.4
C12	-0.756	-0.300	-5.008	0.6	0.6	-2.6
N13	-0.933	-0.207	-6.149	0.1	-0.2	2.2
C14	0.699	-0.074	-3.050	-9.6	0.9	-32.7
C15	0.901	-0.196	-1.682	167.8	72.6	-117.2
H16	2.524	3.337	1.733	0.2	0.3	-0.1
H17	1.478	-0.527	3.067	-0.1	0.2	0.0
H18	0.987	0.462	4.420	-0.2	0.1	-0.1
H19	-1.123	1.041	3.356	-0.1	-0.1	-0.4
H20	-0.922	-0.705	3.347	-0.1	-0.1	0.1
H21	-0.547	1.230	1.022	-0.3	-0.1	0.3
H22	-1.812	0.021	1.194	-0.7	0.5	0.4
H23	1.167	-0.532	0.834	1.4	-0.4	7.0
H24	-2.142	-1.369	-0.771	7.8	2.0	5.4
H25	-2.520	-1.145	-3.201	-0.2	0.3	-1.1
H26	1.490	0.278	-3.695	-0.6	0.0	-0.9
H27	1.860	0.068	-1.257	4.1	1.8	-2.8